**Reaction enthalpies from bond strengths (computed, gas phase, 298.15 K, bond dissociation enthalpies in kJ/mol, machine-learned potential, ±2 kJ/mol)**

O=C(NCO)OCC1CC1 + C -> CO + CNC(=O)OCC1CC1; broken O-C in O=C(NCO)OCC1CC1 390.5, C-H in C 438.0; formed O-C in CO 384.1, C-H in CNC(=O)OCC1CC1 393.0; ΔH 828.5 - 777.1 = 51.4 kJ/mol

Cc1cnccc1C(F)F + ClCl -> Cc1cnccc1Cl + FC(F)Cl; broken C-C in Cc1cnccc1C(F)F 434.7, Cl-Cl in ClCl 242.0; formed C-Cl in Cc1cnccc1Cl 405.0, C-Cl in FC(F)Cl 360.9; ΔH 676.7 - 765.9 = -89.2 kJ/mol

CC(=O)OCC#CC[N+](=O)[O-] + Cl -> CC(=O)OC(Cl)C#CC[N+](=O)[O-] + [H][H]; broken C-H in CC(=O)OCC#CC[N+](=O)[O-] 365.4, Cl-H in Cl 431.1; formed C-Cl in CC(=O)OC(Cl)C#CC[N+](=O)[O-] 285.0, H-H in [H][H] 435.4; ΔH 796.5 - 720.4 = 76.1 kJ/mol

CC(CCl)CC=O + Br -> CC(Br)(CCl)CC=O + [H][H]; broken C-H in CC(CCl)CC=O 403.7, Br-H in Br 364.7; formed C-Br in CC(Br)(CCl)CC=O 280.5, H-H in [H][H] 435.4; ΔH 768.4 - 715.9 = 52.5 kJ/mol